**Conformers, calculated (gas phase, atoms numbered as in the SMILES, hydrogens last, from a machine-learned potential, ±0.1 kcal/mol)**

C=C(CO/C=C\C(C)C)OC(F)(F)F

| conformer | shape | relative energy (kcal/mol) |
| --- | --- | --- |
| 1 | C1-C2-C3-O4 118°; C2-C3-O4-C5 -69°; C3-O4-C5-C6 143°; C5-C6-C7-C8 119°; C1-C2-O10-C11 -6° | 0.00 |
| 2 | C1-C2-C3-O4 -1°; C2-C3-O4-C5 178°; C3-O4-C5-C6 164°; C5-C6-C7-C8 -116°; C1-C2-O10-C11 4° | 0.48 |
| 3 | C1-C2-C3-O4 -112°; C2-C3-O4-C5 -87°; C3-O4-C5-C6 153°; C5-C6-C7-C8 -118°; C1-C2-O10-C11 19° | 0.62 |
| 4 | C1-C2-C3-O4 113°; C2-C3-O4-C5 172°; C3-O4-C5-C6 168°; C5-C6-C7-C8 126°; C1-C2-O10-C11 -8° | 1.18 |
| 5 | C1-C2-C3-O4 115°; C2-C3-O4-C5 177°; C3-O4-C5-C6 -160°; C5-C6-C7-C8 -120°; C1-C2-O10-C11 -4° | 1.25 |

O=Cc1ccc(CO)o1

| conformer | shape | relative energy (kcal/mol) |
| --- | --- | --- |
| 1 | O1-C2-C3-C4 -179°; C5-C6-C7-O8 114°; C6-C7-O8-H15 60° | 0.00 |
| 2 | O1-C2-C3-C4 0°; C5-C6-C7-O8 0°; C6-C7-O8-H15 -179° | 0.88 |

O=C(OC1CC1)[C@@H]1CCC[C@@H](F)C1

| conformer | shape | relative energy (kcal/mol) |
| --- | --- | --- |
| 1 | O1-C2-O3-C4 -3°; C2-O3-C4-C5 -162°; O1-C2-C7-C8 96°; C2 on C7 equatorial; F12 on C11 axial | 0.00 |
| 2 | O1-C2-O3-C4 -3°; C2-O3-C4-C5 -91°; O1-C2-C7-C8 121°; C2 on C7 axial; F12 on C11 equatorial | 0.76 |
| 3 | O1-C2-O3-C4 2°; C2-O3-C4-C5 92°; O1-C2-C7-C8 -107°; C2 on C7 equatorial; F12 on C11 axial | 1.07 |
| 4 | O1-C2-O3-C4 1°; C2-O3-C4-C5 91°; O1-C2-C7-C8 -45°; C2 on C7 equatorial; F12 on C11 axial | 1.30 |

O=C(OC1CC1)[C@@H]1CCC[C@H](F)C1

| conformer | shape | relative energy (kcal/mol) |
| --- | --- | --- |
| 1 | O1-C2-O3-C4 6°; C2-O3-C4-C5 156°; O1-C2-C7-C8 -8°; C2 on C7 axial; F12 on C11 axial | 0.00 |
| 2 | O1-C2-O3-C4 3°; C2-O3-C4-C5 161°; O1-C2-C7-C8 22°; C2 on C7 equatorial; F12 on C11 equatorial | 0.06 |
| 3 | O1-C2-O3-C4 -3°; C2-O3-C4-C5 -93°; O1-C2-C7-C8 104°; C2 on C7 equatorial; F12 on C11 equatorial | 0.13 |
| 4 | O1-C2-O3-C4 0°; C2-O3-C4-C5 -90°; O1-C2-C7-C8 33°; C2 on C7 equatorial; F12 on C11 equatorial | 0.27 |
| 5 | O1-C2-O3-C4 3°; C2-O3-C4-C5 -162°; O1-C2-C7-C8 -7°; C2 on C7 axial; F12 on C11 axial | 0.70 |